Geometry (computed, gas phase, Å, at the energy minimum):

COC(=O)[C@H]1CC[C@@H](C2CC2)C[C@H]1C#N, C12H17NO2:

32
COC(=O)[C@H]1CC[C@@H](C2CC2)C[C@H]1C#N C12H17NO2
C -1.189 -4.410 -1.248
O -1.321 -3.133 -0.611
C -0.198 -2.685 -0.027
O 0.830 -3.308 0.006
C -0.406 -1.318 0.590
C 0.906 -0.725 1.085
C 0.664 0.616 1.770
C -0.023 1.623 0.844
C 0.914 2.145 -0.220
C 0.619 3.475 -0.847
C 1.778 3.329 0.104
C -1.310 1.024 0.269
C -1.136 -0.361 -0.374
C -0.435 -0.300 -1.663
N 0.116 -0.281 -2.680
H -2.174 -4.645 -1.633
H -0.865 -5.158 -0.530
H -0.464 -4.349 -2.054
H -1.081 -1.460 1.441
H 1.379 -1.428 1.768
H 1.588 -0.612 0.240
H 0.037 0.454 2.652
H 1.609 1.032 2.121
H -0.321 2.489 1.444
H 1.357 1.411 -0.878
H -0.251 4.008 -0.490
H 0.834 3.606 -1.896
H 1.673 3.765 1.088
H 2.776 3.363 -0.305
H -1.752 1.709 -0.455
H -2.031 0.897 1.081
H -2.121 -0.772 -0.593

Rotational constants (GHz): 1.267, 0.366, 0.336

c1csc(-c2cc([C@H]3CO3)no2)c1, C9H7NO2S:

20
c1csc(-c2cc([C@H]3CO3)no2)c1 C9H7NO2S
C 3.238 -2.360 -0.742
C 2.287 -3.091 -1.398
S 0.732 -2.395 -1.248
C 1.343 -1.101 -0.294
C 0.470 -0.065 0.206
C -0.866 0.167 0.097
C -1.055 1.358 0.844
C -2.307 2.098 1.073
C -3.266 2.290 -0.017
O -3.500 1.314 0.998
N 0.064 1.799 1.361
O 1.045 0.899 0.952
C 2.698 -1.214 -0.106
H 4.281 -2.631 -0.717
H 2.415 -4.000 -1.960
H -1.610 -0.424 -0.406
H -2.277 2.820 1.878
H -3.033 1.886 -0.994
H -3.927 3.146 0.007
H 3.268 -0.499 0.466

Rotational constants (GHz): 2.042, 0.359, 0.311

CSC/N=C\CCc1ccccc1, C11H15NS:

28
CSC/N=C\CCc1ccccc1 C11H15NS
C -3.779 0.011 -1.837
S -2.420 1.103 -1.383
C -1.363 0.847 -2.829
N -0.937 -0.532 -3.009
C -0.024 -0.998 -2.253
C 0.693 -0.348 -1.108
C 0.306 -1.028 0.215
C 1.016 -0.396 1.378
C 2.237 -0.892 1.830
C 2.917 -0.270 2.872
C 2.380 0.861 3.476
C 1.160 1.364 3.034
C 0.485 0.739 1.992
H -3.441 -1.020 -1.900
H -4.532 0.102 -1.058
H -4.210 0.317 -2.788
H -0.528 1.540 -2.705
H -1.924 1.143 -3.712
H 0.250 -2.037 -2.438
H 1.770 -0.459 -1.258
H 0.474 0.715 -1.039
H 0.551 -2.091 0.161
H -0.773 -0.941 0.344
H 2.656 -1.776 1.366
H 3.862 -0.669 3.212
H 2.905 1.345 4.287
H 0.735 2.241 3.501
H -0.465 1.130 1.649

Rotational constants (GHz): 1.450, 0.321, 0.283

CN(C)[C@H]1CC1=O, C5H9NO:

16
CN(C)[C@H]1CC1=O C5H9NO
C 1.252 0.846 0.947
N -0.025 0.481 0.353
C -1.020 0.188 1.370
C 0.130 -0.621 -0.542
C -0.857 -0.688 -1.756
C 0.552 -0.311 -1.916
O 1.429 0.059 -2.640
H 1.122 1.736 1.559
H 1.660 0.045 1.581
H 1.968 1.064 0.158
H -1.171 1.067 1.993
H -1.965 -0.066 0.892
H -0.719 -0.650 2.016
H 0.418 -1.588 -0.122
H -1.182 -1.666 -2.080
H -1.592 0.105 -1.813

Rotational constants (GHz): 4.810, 1.996, 1.515

CC(C)(C)c1ccc(C(=O)O)nc1, C10H13NO2:

26
CC(C)(C)c1ccc(C(=O)O)nc1 C10H13NO2
C 2.345 -0.352 1.038
C 1.177 -1.030 0.326
C 1.695 -1.645 -0.979
C 0.633 -2.139 1.232
C 0.055 -0.053 0.008
C -1.099 -0.490 -0.651
C -2.120 0.400 -0.934
C -1.956 1.722 -0.545
C -3.026 2.741 -0.814
O -4.056 2.479 -1.374
O -2.726 3.965 -0.374
N -0.870 2.170 0.082
C 0.106 1.298 0.348
H 3.119 -1.092 1.239
H 2.041 0.079 1.992
H 2.788 0.436 0.427
H 0.909 -2.182 -1.510
H 2.496 -2.352 -0.761
H 2.087 -0.874 -1.642
H 0.272 -1.727 2.175
H -0.188 -2.677 0.760
H 1.423 -2.859 1.452
H -1.199 -1.527 -0.942
H -3.027 0.104 -1.440
H -1.843 3.894 0.030
H 0.965 1.710 0.857

Rotational constants (GHz): 2.131, 0.405, 0.367